Computed bonds broken and formed (isolated molecules, 298.15 K, bond dissociation enthalpies in kcal/mol, from a machine-learned potential, ±0.5 kcal/mol)

CCN(CN)C(=O)O + O → OO + CCN(C=O)CN: ΔH 82.6 kcal/mol
  broken: O-C in CCN(CN)C(=O)O 108.2, O-H in O 118.6
  formed: O-O in OO 50.1, C-H in CCN(C=O)CN 94.1